Computed positions (Å), displacements from the relaxed shape (Å), forces (meV/Å, ±9) and work on the way back, half of force times distance (meV), distorted molecules. Atoms in the order of the SMILES, hydrogens last

C#CC[C@H](CO)CCc1ccccc1

30
positions, displacements, forces, work
C -1.491 -4.264 -1.019 -0.023 0.037 0.022 4284 9215 9627 -227
C -1.045 -3.421 -0.077 0.088 0.055 0.148 -4847 -9597 -10092 1224
C -0.856 -2.443 0.812 -0.118 0.021 0.055 7082 3206 -206 390
C -0.685 -1.015 0.088 -0.017 0.021 -0.106 -3260 1325 7292 345
C -2.074 -0.501 -0.401 -0.049 0.062 -0.075 1558 -2519 7115 383
O -2.363 -1.099 -1.490 -0.005 -0.046 0.123 -2567 -1117 -6810 387
C 0.357 -0.889 -0.799 -0.080 0.022 0.052 3073 -738 -5480 274
C 0.581 0.562 -1.365 -0.056 0.049 0.010 801 -4353 -2152 140
C 0.988 1.384 -0.326 -0.002 -0.108 -0.039 771 6580 5936 472
C 2.215 1.419 0.529 0.011 0.038 0.136 -4747 -8992 -10939 941
C 2.521 2.304 1.311 -0.009 0.050 -0.113 3473 7866 10302 401
C 1.664 3.336 1.852 0.023 0.077 0.057 -1778 -5659 -7416 450
C 0.449 3.283 1.056 0.016 -0.103 -0.066 1835 11036 10468 899
C 0.169 2.522 0.125 0.056 0.013 0.037 -3932 -7272 -9518 333
H -1.753 -4.938 -1.657 0.000 0.101 0.092 -1241 -3780 -3484 351
H -1.435 -2.557 1.628 0.015 -0.065 0.043 -2089 446 2717 -28
H 0.297 -2.748 1.159 0.061 -0.008 -0.006 -2465 1132 -174 79
H -0.372 -0.337 1.026 0.048 0.053 -0.015 -918 -1092 -1661 39
H -2.733 -0.886 0.548 0.068 -0.062 0.146 655 1540 -1929 166
H -2.062 0.547 -0.510 -0.039 0.025 -0.091 -349 1204 -63 -25
H -2.346 -2.040 -1.689 -0.019 -0.026 -0.111 402 181 1376 83
H 1.291 -1.203 -0.437 -0.081 0.063 -0.029 1363 -240 1294 82
H 0.323 -1.625 -1.659 0.108 -0.057 0.033 -657 905 394 55
H -0.279 0.803 -1.953 -0.014 -0.039 -0.061 -501 831 -20 12
H 1.421 0.408 -2.065 -0.015 -0.089 0.054 -325 206 2 7
H 2.878 0.628 0.217 -0.025 0.023 0.108 614 -131 425 -14
H 3.459 2.100 1.862 -0.018 -0.052 -0.074 -252 587 -358 0
H 1.843 3.872 2.651 -0.048 -0.065 0.052 856 2839 3565 20
H -0.219 4.317 1.390 0.043 0.151 -0.009 1142 -3263 -1290 216
H -0.843 2.687 -0.454 -0.016 0.068 -0.018 2020 -346 1082 38

Sum of the work: 7490 meV. Energy above the relaxed shape: 7411 meV

O=C(O)N(O)S

9
positions, displacements, forces, work
O 1.368 1.049 0.403 -0.003 0.090 -0.135 2627 1231 1706 64
C 0.288 0.566 0.462 0.063 -0.010 0.025 -3476 221 44 110
O -0.720 0.760 1.436 0.008 -0.004 0.083 2350 159 -573 15
N -0.100 -0.046 -0.683 0.122 0.025 0.001 -7828 -93 3893 477
O 0.832 -0.334 -1.479 0.012 0.079 0.094 -9149 -9366 -8847 841
S -1.683 -1.078 -0.865 -0.092 -0.061 -0.060 3402 921 997 214
H -0.287 1.321 2.135 0.025 0.046 0.080 -539 -780 -1089 68
H 1.509 0.030 -1.277 -0.072 -0.007 -0.114 13288 7422 4351 752
H -1.095 -2.076 -0.129 0.050 0.035 0.029 -674 285 -481 19

Sum of the work: 2560 meV. Energy above the relaxed shape: 2426 meV